Geometry and vibrations, computed (gas phase, Å, at the energy minimum):

O=C(O[C@@H]1C[C@H]2OCN[C@@H]2[C@@H]2CCC[C@@H]21)c1[nH]cc2c1CCCO2, C18H24N2O4:

Harmonic vibrations (cm^-1): 18, 32, 48, 73, 82, 98, 109, 126, 136, 154, 182, 210, 232, 251, 258, 282, 314, 339, 351, 366, 380, 395, 422, 450, 466, 528, 542, 547, 554, 588, 633, 658, 677, 692, 714, 724, 735, 753, 759, 777, 782, 798, 840, 862, 878, 886, 892, 905, 918, 920, 942, 946, 953, 995, 1000, 1004, 1031, 1038, 1045, 1060, 1071, 1089, 1094, 1104, 1109, 1121, 1135, 1162, 1163, 1177, 1188, 1205, 1215, 1216, 1218, 1238, 1249, 1256, 1259, 1288, 1292, 1302, 1303, 1309, 1315, 1323, 1337, 1344, 1359, 1363, 1369, 1376, 1378, 1388, 1392, 1398, 1407, 1414, 1417, 1431, 1455, 1474, 1481, 1490, 1492, 1494, 1504, 1507, 1513, 1523, 1540, 1563, 1633, 1742, 2993, 3008, 3009, 3029, 3031, 3042, 3048, 3049, 3056, 3056, 3060, 3067, 3090, 3093, 3102, 3106, 3107, 3108, 3113, 3119, 3126, 3281, 3491, 3666
Zero-point energy: 1085 kJ/mol
Entropy at 298.15 K (vibrations below 60 cm^-1 counted as 60): 605.8 J/(mol K)
Rotational constants (GHz): 0.393, 0.167, 0.144

48
O=C(O[C@@H]1C[C@H]2OCN[C@@H]2[C@@H]2CCC[C@@H]21)c1[nH]cc2c1CCCO2
H 2.8169 -4.0049 3.1796
C 0.5551 1.0880 -1.8758
O 0.2512 0.5071 1.1359
C -0.0474 1.9269 1.1811
H -1.8519 3.0883 1.3796
H -2.0971 1.2762 -2.7354
C -1.5286 2.5129 -1.2393
C 1.0923 0.0317 2.0717
C 0.6313 2.6396 0.0006
O 1.6300 0.7050 2.9264
H -1.0138 -1.6791 0.1881
N -2.3832 2.1822 -2.3790
H 0.3236 3.2128 -2.0377
O -3.4787 1.7014 -0.3423
C 0.5617 -4.7026 -0.3367
C 1.3859 -3.5888 1.5118
H -4.2102 2.9977 -1.7537
H -1.9740 1.4423 2.0091
O 1.1495 -4.8089 0.9612
N 2.1376 -2.0040 2.8398
H -1.7518 0.5787 -0.3321
C -2.0755 1.6107 -0.1530
C -0.1660 -2.3217 -0.0470
H 2.7405 1.1061 -2.0249
C 1.2960 -1.4002 1.9484
H -0.0475 0.2508 -1.5254
C -1.5716 2.0485 1.1983
H 0.3760 2.3129 2.1053
C -0.0291 2.4156 -1.3779
H 0.6065 3.7029 0.2527
H 2.6395 2.9877 -0.6688
C 2.2122 -3.3404 2.5912
H -4.2788 1.2788 -2.2236
H -1.1108 -3.8017 -1.3220
C -3.6806 2.0459 -1.7350
H -1.7783 3.5408 -0.9490
H 0.5753 1.0457 -2.9644
H 0.2647 -5.7138 -0.6011
H 2.6148 -1.4922 3.5603
H 2.1218 0.0445 -0.7761
H 1.3266 -4.3625 -1.0433
C 1.9712 1.0082 -1.2606
C 0.7985 -2.3766 1.0939
C 2.0695 2.1639 -0.2388
C -0.6223 -3.7502 -0.3488
H 0.3202 -1.8965 -0.9289
H -1.3411 -4.0822 0.4021
H 2.5700 1.8726 0.6836

CC(=O)O[C@@H](CC=O)C[Si](C)(C)C, C9H18O3Si:

Harmonic vibrations (cm^-1): 27, 43, 53, 60, 79, 88, 111, 131, 140, 160, 171, 173, 184, 195, 209, 224, 244, 278, 303, 406, 451, 489, 527, 604, 618, 643, 676, 682, 701, 708, 720, 774, 801, 821, 860, 867, 881, 922, 957, 1009, 1025, 1047, 1070, 1091, 1111, 1190, 1234, 1253, 1279, 1288, 1291, 1298, 1306, 1381, 1399, 1413, 1425, 1448, 1457, 1460, 1461, 1465, 1470, 1473, 1477, 1481, 1488, 1775, 1792, 2956, 3020, 3024, 3026, 3030, 3044, 3062, 3066, 3088, 3106, 3107, 3109, 3109, 3111, 3118, 3125, 3142, 3180
Zero-point energy: 674 kJ/mol
Entropy at 298.15 K (vibrations below 60 cm^-1 counted as 60): 572.4 J/(mol K)
Rotational constants (GHz): 1.100, 0.420, 0.362

31
CC(=O)O[C@@H](CC=O)C[Si](C)(C)C
H -2.2531 -0.7453 -0.3024
C -1.1611 -0.8156 -0.3042
C -1.8089 -2.1801 2.3232
H -2.8167 -1.7625 2.3094
H 3.2247 1.1912 -2.0260
H -1.8443 -3.1528 1.8298
H -0.2850 0.5305 3.3688
C -0.6180 0.4166 -1.0017
O 0.9652 2.5646 -0.7330
H 3.5019 2.1144 -0.5402
C 1.1127 -1.8027 1.5566
H 3.2662 0.3404 -0.4833
H 1.8608 -1.1442 1.1170
C 2.9758 1.2683 -0.9679
H -1.5327 -2.3492 3.3650
H 1.1433 -2.7495 1.0153
H -2.1351 0.5331 -2.4962
C -1.0429 0.5085 -2.4648
C -0.5858 0.6271 2.3244
C -0.5149 1.7470 -3.1384
H -0.9098 -1.7060 -0.8886
H 1.3989 -2.0020 2.5907
H -1.5778 1.0821 2.3083
Si -0.5897 -1.0407 1.4826
H -0.9400 2.7048 -2.7951
O 0.8247 0.3287 -0.9597
O 0.3356 1.7235 -3.9959
C 1.4997 1.4923 -0.8620
H -0.6856 -0.3677 -3.0046
H 0.1040 1.3231 1.8440
H -0.9121 1.3218 -0.4710

C1C[C@@H]2CO[C@@H]3CCSC[C@@H]3[C@@H]2N1, C10H17NOS:

Harmonic vibrations (cm^-1): 62, 118, 143, 178, 237, 242, 264, 300, 322, 348, 376, 385, 471, 554, 623, 643, 670, 686, 700, 780, 805, 822, 856, 870, 893, 913, 940, 945, 967, 982, 1000, 1032, 1047, 1067, 1090, 1104, 1113, 1136, 1152, 1175, 1186, 1212, 1218, 1231, 1252, 1260, 1277, 1305, 1311, 1325, 1328, 1339, 1359, 1360, 1368, 1377, 1384, 1401, 1412, 1422, 1466, 1471, 1475, 1482, 1499, 1512, 1528, 2973, 2981, 3020, 3038, 3040, 3047, 3051, 3058, 3062, 3063, 3078, 3091, 3106, 3114, 3120, 3120, 3493
Zero-point energy: 701 kJ/mol
Entropy at 298.15 K (vibrations below 60 cm^-1 counted as 60): 430.6 J/(mol K)
Rotational constants (GHz): 1.445, 0.517, 0.433

30
C1C[C@@H]2CO[C@@H]3CCSC[C@@H]3[C@@H]2N1
H 2.9493 1.7165 2.8497
H 2.5716 2.5108 0.5126
H 2.8979 0.3675 1.7120
C 0.0621 -0.3333 1.8483
H -0.4514 0.5480 -2.3151
H 0.4342 2.0911 -0.5931
C -2.4682 -1.6030 -1.2473
C -0.3703 0.6840 0.7940
H -1.4804 -1.7140 0.5139
S 1.0056 0.4389 3.1811
H -1.9629 0.9114 -0.6155
C -1.2375 -1.4868 -2.1636
C -1.2612 0.1230 -0.3297
C 2.3089 1.1652 2.1631
H -1.5044 -1.3640 -3.2117
C 1.7490 2.0827 1.0890
C 0.8274 1.3581 0.1236
H -0.6281 -2.3900 -2.0844
H 0.6604 -1.1392 1.4224
H -0.8120 -0.7704 2.3295
C 0.9581 -0.6342 -1.2356
H 0.9482 -1.5253 -0.5951
H 1.5431 -0.8808 -2.1221
H -2.8270 -2.6226 -1.1267
O 1.6456 0.4210 -0.5766
C -0.4670 -0.2774 -1.6024
H 1.1978 2.9018 1.5542
H -3.2891 -1.0014 -1.6411
N -2.0719 -1.0372 0.0435
H -0.9279 1.4596 1.3229

C1C[C@@H]2CO[C@@H]3CCSC[C@@H]3[C@H]2N1, C10H17NOS:

Harmonic vibrations (cm^-1): 58, 100, 120, 153, 182, 228, 255, 268, 335, 355, 375, 390, 465, 520, 564, 661, 679, 696, 702, 771, 793, 806, 850, 865, 912, 915, 935, 960, 968, 977, 1021, 1045, 1068, 1077, 1090, 1121, 1128, 1138, 1152, 1165, 1171, 1202, 1224, 1242, 1244, 1254, 1280, 1290, 1316, 1325, 1328, 1349, 1356, 1361, 1381, 1385, 1396, 1407, 1415, 1420, 1464, 1467, 1467, 1476, 1500, 1516, 1522, 2984, 2990, 3010, 3023, 3028, 3039, 3041, 3049, 3054, 3064, 3082, 3087, 3099, 3108, 3116, 3119, 3496
Zero-point energy: 700 kJ/mol
Entropy at 298.15 K (vibrations below 60 cm^-1 counted as 60): 439.0 J/(mol K)
Rotational constants (GHz): 1.441, 0.490, 0.395

30
C1C[C@@H]2CO[C@@H]3CCSC[C@@H]3[C@H]2N1
C -1.4929 -0.8249 2.2982
C -0.8555 -0.0411 1.1616
H 0.4029 2.5472 1.2894
C 0.3598 0.0075 -0.9844
H -1.5644 -0.9351 -0.6642
H -0.6725 1.8493 -0.7257
H 0.1991 -2.0523 2.8727
H -2.5421 -0.9931 2.0476
O 0.3812 0.5034 1.6185
N 0.1614 -0.0221 -2.4300
H -1.5372 0.7870 0.9361
H -1.3645 -2.6657 3.4152
C -0.8493 -2.1682 2.5955
C -0.6079 -0.8249 -0.1430
S -0.9604 -3.2698 1.1700
C 0.9545 1.1254 -2.9237
C 0.3523 1.4830 -0.6085
C 1.2118 2.0810 -1.7179
H 0.4240 1.6169 -3.7366
H 0.9962 -2.1013 0.5061
H 1.8854 1.6546 0.9055
H 0.9604 3.1149 -1.9468
H -0.8190 0.1640 -2.6091
H 2.2643 2.0497 -1.4319
H 1.3768 -0.3585 -0.7940
H 0.0975 -2.7219 -0.8787
H 1.9001 0.7607 -3.3224
C 0.7973 1.6316 0.8382
H -1.4572 -0.1897 3.1855
C -0.0022 -2.2078 0.0766

C1C[C@@H]2CO[C@@H]3CCSC[C@H]3[C@@H]2N1, C10H17NOS:

Harmonic vibrations (cm^-1): 81, 90, 111, 182, 212, 229, 287, 302, 320, 366, 412, 437, 459, 496, 549, 626, 693, 702, 721, 773, 802, 807, 851, 861, 886, 925, 932, 947, 989, 999, 1015, 1035, 1050, 1065, 1086, 1096, 1115, 1134, 1159, 1179, 1182, 1192, 1232, 1240, 1252, 1257, 1280, 1290, 1300, 1310, 1321, 1331, 1346, 1350, 1357, 1381, 1390, 1398, 1414, 1416, 1465, 1470, 1476, 1490, 1502, 1506, 1527, 2922, 2978, 3018, 3025, 3035, 3036, 3042, 3048, 3056, 3066, 3093, 3094, 3098, 3109, 3113, 3119, 3528
Zero-point energy: 700 kJ/mol
Entropy at 298.15 K (vibrations below 60 cm^-1 counted as 60): 433.0 J/(mol K)
Rotational constants (GHz): 1.228, 0.558, 0.431

30
C1C[C@@H]2CO[C@@H]3CCSC[C@H]3[C@@H]2N1
C 0.9438 -0.9368 1.8078
C -0.0745 -2.1991 -1.4535
C -0.1904 -1.3559 -0.1988
H -2.1954 -2.5087 -1.7519
N -0.3098 2.3508 0.5186
H -1.0264 -1.7356 0.4141
O 1.0174 -1.5278 0.5252
C 1.8446 1.3809 1.1394
H 0.1218 -3.2305 -1.1543
S -1.6866 -0.4683 -2.8963
C -0.4781 0.9252 0.8107
H 1.3939 3.5288 0.9097
H 0.4043 0.4741 -1.0968
C -1.7193 0.3317 -1.2811
C -1.3313 -2.1391 -2.3084
H -0.6791 2.8811 1.2966
H 0.4621 0.9219 2.7373
H -2.5766 -0.0454 -0.7154
H -1.4440 0.7611 1.2965
C -0.4357 0.1208 -0.4908
H 0.7829 -1.8495 -2.0308
H 1.4536 2.6408 -0.6010
C 1.1510 2.5761 0.4432
H 0.1418 -1.4177 2.3835
C 0.6939 0.5594 1.7315
H -1.2227 -2.7562 -3.1987
H -1.8725 1.3956 -1.4551
H 2.5502 1.6999 1.9045
H 2.3900 0.7765 0.4148
H 1.8911 -1.1541 2.2993

C1C[C@@H]2CO[C@H]3CCSC[C@@H]3[C@@H]2N1, C10H17NOS:

Harmonic vibrations (cm^-1): 70, 96, 122, 192, 201, 247, 285, 306, 323, 350, 376, 393, 462, 538, 547, 633, 688, 700, 709, 781, 798, 821, 842, 865, 885, 925, 938, 961, 1003, 1024, 1034, 1043, 1052, 1079, 1088, 1098, 1125, 1137, 1152, 1173, 1186, 1220, 1228, 1245, 1252, 1254, 1274, 1292, 1311, 1316, 1318, 1329, 1344, 1351, 1368, 1372, 1393, 1410, 1418, 1427, 1447, 1471, 1477, 1490, 1502, 1504, 1532, 2915, 2969, 2983, 3002, 3028, 3035, 3040, 3042, 3058, 3078, 3089, 3092, 3094, 3099, 3111, 3114, 3536
Zero-point energy: 700 kJ/mol
Entropy at 298.15 K (vibrations below 60 cm^-1 counted as 60): 433.1 J/(mol K)
Rotational constants (GHz): 1.445, 0.494, 0.402

30
C1C[C@@H]2CO[C@H]3CCSC[C@@H]3[C@@H]2N1
H 0.3029 1.1659 1.1126
N 1.5719 -0.3168 -0.9306
H 0.1813 2.0273 -0.9696
O -1.4609 1.3557 0.0726
S -0.3356 -1.7308 3.1370
H -1.3909 2.1442 -1.7832
C 0.4448 -1.5508 1.5186
C -0.4972 0.1808 -1.8394
H -2.3702 0.2147 2.2223
C -0.6141 0.0265 3.4532
H 0.2697 -0.1823 -3.8583
C -0.4164 -0.7714 0.5320
C -0.6655 0.6537 1.0146
C 0.5443 0.3631 -2.9581
H 0.3505 0.5172 3.5978
H 1.4138 -1.0636 1.6478
C -1.4001 0.7006 2.3392
C 0.1879 -0.7862 -0.8700
H 0.6373 1.4149 -3.2301
H -1.5783 1.7471 2.5942
H 0.0970 -1.8099 -1.2705
H 2.0899 -1.1532 -2.8218
H -1.1561 0.0756 4.3960
C -0.7692 1.5120 -1.1504
H -1.3935 -1.2606 0.4695
C 1.8567 -0.1850 -2.3633
H 2.2104 -0.9667 -0.4921
H -1.4372 -0.2345 -2.2014
H 0.6214 -2.5647 1.1553
H 2.7052 0.4772 -2.5239